Geometry and vibrations, computed (isolated molecules, Å, at the energy minimum):

**N#C[C@](N)(O)CC(F)(F)F, C4H5F3N2O**

15
N#C[C@](N)(O)CC(F)(F)F C4H5F3N2O
O 0.0476 1.8425 -0.1857
F 1.2717 -0.0902 -1.8837
H -1.3707 -0.0767 -1.1710
C -1.3980 0.9052 1.3284
H 0.8774 -0.6803 1.6146
H 1.1061 0.9051 1.9902
F -0.0010 -1.7623 -2.3523
H -1.0596 -1.3205 0.0406
C 0.5025 -1.0451 -1.3434
C -0.2084 0.6321 0.4724
H 0.8975 1.7362 -0.6256
C -0.6182 -0.4848 -0.5006
N -2.3049 1.0434 2.0317
N 0.9543 0.2524 1.2330
F 1.3037 -1.8570 -0.6486

Frequencies (harmonic, cm-1): 63, 103, 125, 194, 199, 269, 304, 308, 374, 397, 419, 496, 526, 544, 588, 623, 675, 802, 852, 866, 925, 991, 1078, 1089, 1185, 1244, 1285, 1324, 1349, 1382, 1432, 1473, 1660, 2287, 3087, 3149, 3519, 3614, 3806
Zero-point energy: 2.765 eV
Entropy at 298.15 K (vibrations below 60 cm^-1 counted as 60): 406.8 J/(mol K)
Rotational constants (GHz): 2.454, 0.838, 0.809

**N#C[C@](N)(O)Cc1ccc(C(F)(F)F)cc1, C10H9F3N2O**

25
N#C[C@](N)(O)Cc1ccc(C(F)(F)F)cc1 C10H9F3N2O
H -2.5288 -1.9626 -0.1555
F -4.6211 -0.8275 0.5348
H -0.0805 -2.2557 0.0034
C 2.3127 1.4101 -0.9710
C -1.6625 1.1777 0.7838
H 2.2278 0.2298 1.4157
F -4.2769 0.6586 -0.9809
H 4.3595 -0.0686 -1.4295
H -2.1088 2.1345 1.0104
C -2.4655 0.1060 0.4098
H 4.0184 -1.2938 -0.4009
F -4.4104 1.2461 1.0836
H 0.9855 -0.6347 -1.8011
C 0.2985 -0.2244 0.5854
H 0.3357 1.8448 1.1597
O 1.9371 -0.7860 -1.7667
C 2.4830 -0.0412 -0.6909
N 3.8828 -0.3055 -0.5694
C -1.8994 -1.1305 0.1242
C -0.2873 1.0096 0.8710
C 1.7904 -0.3924 0.6370
C -0.5222 -1.2906 0.2136
N 2.1327 2.5328 -1.1795
H 2.0461 -1.4322 0.8460
C -3.9469 0.2957 0.2671

Frequencies (harmonic, cm-1): 5, 40, 48, 71, 116, 151, 191, 194, 241, 264, 300, 326, 368, 381, 404, 414, 416, 434, 450, 512, 584, 585, 604, 612, 646, 671, 717, 764, 779, 843, 860, 863, 878, 904, 980, 996, 1013, 1039, 1084, 1092, 1130, 1141, 1181, 1207, 1210, 1223, 1237, 1319, 1336, 1349, 1358, 1365, 1402, 1451, 1481, 1561, 1628, 1670, 1670, 2289, 3059, 3123, 3182, 3192, 3211, 3215, 3510, 3599, 3773
Zero-point energy: 4.954 eV
Entropy at 298.15 K (vibrations below 60 cm^-1 counted as 60): 506.5 J/(mol K)
Rotational constants (GHz): 1.301, 0.244, 0.230